# Conformers of O=S(=O)(c1ccccc1)[C@H]1CCCNC1 (calculated, gas phase, atoms numbered as in the SMILES, hydrogens last, ±0.1 kcal/mol)

conformer: shape, ΔE (kcal/mol)
1: O1-S2-C4-C5 -156°; O1-S2-C10-C11 -177°; S2 on C10 equatorial, 0.00
2: O1-S2-C4-C5 32°; O1-S2-C10-C11 62°; S2 on C10 equatorial, 0.04
3: O1-S2-C4-C5 -32°; O1-S2-C10-C11 -173°; S2 on C10 axial, 2.46
4: O1-S2-C4-C5 -144°; O1-S2-C10-C11 59°, 3.80
5: O1-S2-C4-C5 15°; O1-S2-C10-C11 -59°, 3.91